Interaction energies (calculated, gas phase, molecules kept rigid in the shapes that they have in contact, zero with the same shapes far apart, from a machine-learned potential, ±0.4 kJ/mol)

**CC(=O)OCBr and N, C···N**

| distance (Å) | interaction energy (kJ/mol) |
| --- | --- |
| 2.98 | -9.6 |
| 3.18 | -17.3 |
| 3.38 | -19.1 |
| 3.58 | -18.0 |
| 3.78 | -15.8 |
| 4.08 | -12.2 |
| 4.38 | -9.0 |
| 4.88 | -5.3 |
| 5.38 | -3.2 |
| 6.38 | -1.2 |
| 7.38 | -0.5 |
| 9.38 | -0.1 |

**N#CCC[P@@H]O and c1cnc[nH]1, H···N**

| distance (Å) | interaction energy (kJ/mol) |
| --- | --- |
| 1.41 | -34.4 |
| 1.61 | -63.3 |
| 1.81 | -69.7 |
| 2.01 | -66.2 |
| 2.21 | -59.1 |
| 2.51 | -47.5 |
| 2.81 | -37.2 |
| 3.31 | -24.7 |
| 3.81 | -16.5 |
| 4.81 | -7.4 |
| 5.81 | -3.3 |
| 7.81 | -0.8 |

**Cl and N#Cc1ccccc1, Cl···N**

| distance (Å) | interaction energy (kJ/mol) |
| --- | --- |
| 2.89 | -10.7 |
| 3.09 | -21.9 |
| 3.29 | -24.3 |
| 3.49 | -22.9 |
| 3.69 | -20.2 |
| 3.99 | -15.8 |
| 4.29 | -12.1 |
| 4.79 | -7.9 |
| 5.29 | -5.4 |
| 6.29 | -2.8 |
| 7.29 | -1.6 |
| 9.29 | -0.8 |

**CC(C)(C)CN and CC(=O)O, N···H**

| distance (Å) | interaction energy (kJ/mol) |
| --- | --- |
| 1.33 | -17.6 |
| 1.53 | -49.8 |
| 1.73 | -56.8 |
| 1.93 | -53.2 |
| 2.13 | -46.0 |
| 2.43 | -34.4 |
| 2.73 | -24.7 |
| 3.23 | -14.1 |
| 3.73 | -8.1 |
| 4.73 | -3.1 |
| 5.73 | -1.3 |
| 7.73 | -0.3 |